**Effects of one substituent (computed, gas phase, 298.15 K, from a machine-learned potential, ±0.03 eV)**

Deprotonation enthalpy:

substituent	molecule	product	deprotonation enthalpy (eV)
nitro	CC(Cc1ccccc1)C[N+](=O)[O-]	CC([CH-][N+](=O)[O-])Cc1ccccc1	15.251
formyl	CC(CC=O)Cc1ccccc1	CC([CH-]C=O)Cc1ccccc1	15.563
acetyl	CC(=O)CC(C)Cc1ccccc1	CC(=O)[CH-]C(C)Cc1ccccc1	15.668
carboxy	CC(CC(=O)O)Cc1ccccc1	CC([CH-]C(=O)O)Cc1ccccc1	15.794
methylsulfonyl	CC(Cc1ccccc1)CS(C)(=O)=O	CC([CH-]S(C)(=O)=O)Cc1ccccc1	15.817
methoxycarbonyl	COC(=O)CC(C)Cc1ccccc1	COC(=O)[CH-]C(C)Cc1ccccc1	15.917
carbamoyl	CC(CC(N)=O)Cc1ccccc1	CC([CH-]C(N)=O)Cc1ccccc1	16.026
cyano	CC(CC#N)Cc1ccccc1	CC([CH-]C#N)Cc1ccccc1	16.092

Oxidation of the C(=O)-H group with hydrogen peroxide with OO:

substituent	molecule	product	reaction enthalpy (eV)
hydroxy	O=CN(CO)COC(F)(F)F	O=C(O)N(CO)COC(F)(F)F + O	-3.591
nitro	O=CN(COC(F)(F)F)C[N+](=O)[O-]	O=C(O)N(COC(F)(F)F)C[N+](=O)[O-] + O	-3.579
bromo	O=CN(CBr)COC(F)(F)F	O=C(O)N(CBr)COC(F)(F)F + O	-3.577
methyl	CCN(C=O)COC(F)(F)F	CCN(COC(F)(F)F)C(=O)O + O	-3.575
cyclobutyl	O=CN(COC(F)(F)F)CC1CCC1	O=C(O)N(COC(F)(F)F)CC1CCC1 + O	-3.572
H	CN(C=O)COC(F)(F)F	CN(COC(F)(F)F)C(=O)O + O	-3.558
methoxycarbonyl	COC(=O)CN(C=O)COC(F)(F)F	COC(=O)CN(COC(F)(F)F)C(=O)O + O	-3.549